## Electron affinities of radicals (computed, gas phase, 298.15 K, ±2 kJ/mol)

radical             anion                electron affinity (kJ/mol)
CCOC(=O)[C](N)N     CCOC(=O)[C-](N)N     66
CCOC(=O)[C](N)CC    CCOC(=O)[C-](N)CC    90
CCOC(=O)C([NH])CC   CCOC(=O)C([NH-])CC   117
CCOC(=O)[C](N)CO    CCOC(=O)[C-](N)CO    123
CCCOC(=O)[C](N)S    CCCOC(=O)[C-](N)S    128
CCOC(=O)[C](N)Br    CCOC(=O)[C-](N)Br    142
CCOC(=O)C([NH])N    CCOC(=O)C([NH-])N    143
CCOC(=O)C([NH])CO   CCOC(=O)C([NH-])CO   165
CCOC(=O)C([NH])C#N  CCOC(=O)C([NH-])C#N  193
CCOC(=O)[C](N)C#N   CCOC(=O)[C-](N)C#N   194
CCOC(=O)C(N)C[O]    CCOC(=O)C(N)C[O-]    231
CCCOC(=O)C(N)[S]    CCCOC(=O)C(N)[S-]    256